## Electron affinities of radicals (computed, isolated molecules, 298.15 K, ±0.02 eV)

radical: anion | electron affinity (eV)
- CCCCCC[NH]: CCCCCC[NH-] | 0.724
- [CH2]C(=O)NCCCCC: [CH2-]C(=O)NCCCCC | 1.545
- [CH2]C(=O)NCCCC: [CH2-]C(=O)NCCCC | 1.570
- CCCCC[S]: CCCCC[S-] | 2.029
- CCCC[N]C(C)=O: CCCC[N-]C(C)=O | 2.645
- CCCCC[N]C(C)=O: CCCCC[N-]C(C)=O | 2.663